Conformers, computed (gas phase, atoms numbered as in the SMILES, hydrogens last, ±0.1 kcal/mol)

**OB(O)[C@H]1CN[C@@H](O)N[C@H](F)[C@H]1Br**

conformer	shape	energy above the lowest (kcal/mol)
1	H14-O1-B2-O3 -3°; O1-B2-O3-H15 0°; O1-B2-C4-C5 -159°; N6-C7-O8-H21 -39°	0.00
2	H14-O1-B2-O3 -1°; O1-B2-O3-H15 6°; O1-B2-C4-C5 60°; N6-C7-O8-H21 165°	4.20
3	H14-O1-B2-O3 -2°; O1-B2-O3-H15 4°; O1-B2-C4-C5 -150°; N6-C7-O8-H21 -81°	4.40
4	H14-O1-B2-O3 -3°; O1-B2-O3-H15 1°; O1-B2-C4-C5 -176°; N6-C7-O8-H21 -173°	5.83

**N#C[C@H]1C[C@H](OCn2ncnn2)OCN1**

conformer	shape	energy above the lowest (kcal/mol)
1	C4-C5-O6-C7 160°; C5-O6-C7-N8 63°; O6-C7-N8-N9 -105°; C2 on C3 equatorial; O6 on C5 axial	0.00
2	C4-C5-O6-C7 177°; C5-O6-C7-N8 145°; O6-C7-N8-N9 -74°; C2 on C3 equatorial; O6 on C5 axial	0.71
3	C4-C5-O6-C7 175°; C5-O6-C7-N8 -179°; O6-C7-N8-N9 81°; C2 on C3 equatorial; O6 on C5 axial	1.11
4	C4-C5-O6-C7 177°; C5-O6-C7-N8 -76°; O6-C7-N8-N9 86°; C2 on C3 axial; O6 on C5 equatorial	2.38
5	C4-C5-O6-C7 177°; C5-O6-C7-N8 -80°; O6-C7-N8-N9 82°; C2 on C3 axial; O6 on C5 equatorial	2.40

**N#C[C@H]1C[C@@H](OCn2ncnn2)OCN1**

conformer	shape	energy above the lowest (kcal/mol)
1	C4-C5-O6-C7 -176°; C5-O6-C7-N8 75°; O6-C7-N8-N9 83°; C2 on C3 equatorial; O6 on C5 equatorial	0.00
2	C4-C5-O6-C7 -156°; C5-O6-C7-N8 -61°; O6-C7-N8-N9 -74°; C2 on C3 equatorial; O6 on C5 equatorial	1.33
3	C4-C5-O6-C7 -178°; C5-O6-C7-N8 156°; O6-C7-N8-N9 -79°; C2 on C3 equatorial; O6 on C5 equatorial	2.77
4	C4-C5-O6-C7 -171°; C5-O6-C7-N8 82°; O6-C7-N8-N9 84°	3.47

**C#Cc1nccc(CNCN)c1O[C@](C)(N)C(=C)C**

conformer	shape	energy above the lowest (kcal/mol)
1	C6-C7-C8-N9 80°; C7-C8-N9-C10 61°; C8-N9-C10-N11 69°; N9-C10-N11-H28 46°; C7-C12-O13-C14 -101°	0.00
2	C6-C7-C8-N9 34°; C7-C8-N9-C10 -176°; C8-N9-C10-N11 -64°; N9-C10-N11-H28 84°; C7-C12-O13-C14 -97°	1.20
3	C6-C7-C8-N9 -85°; C7-C8-N9-C10 175°; C8-N9-C10-N11 178°; N9-C10-N11-H28 -53°; C7-C12-O13-C14 -93°; hydrogen bond N16-H···N9 2.10 Å	1.81
4	C6-C7-C8-N9 -113°; C7-C8-N9-C10 61°; C8-N9-C10-N11 174°; N9-C10-N11-H28 -47°; C7-C12-O13-C14 122°	2.51
5	C6-C7-C8-N9 -90°; C7-C8-N9-C10 57°; C8-N9-C10-N11 66°; N9-C10-N11-H28 -179°; C7-C12-O13-C14 -101°; hydrogen bond N9-H···N16 2.17 Å	3.55